**Reaction thermochemistry (calculated, isolated molecules, 298.15 K, ±0.7 kcal/mol)**

reaction: type; ΔH (kcal/mol)
Nc1ccc(F)cn1 + nitric acid, O[N+](=O)[O-] → Nc1ccc(F)c([N+](=O)[O-])n1 + water, O: nitration of the aromatic ring with nitric acid; -23.7